## Heats of reaction (computed, gas phase, 298.15 K, machine-learned potential, ±3 kJ/mol)

| reaction | type | reaction enthalpy (kJ/mol) |
| --- | --- | --- |
| CC + COC1CN(OC=O)CCO1 = COC1CN(OC(C)=O)CCO1 + C | reverse of the exchange of groups with methane | -41.1 |
| COC1OCCN(OC(C)=O)C1Cl + Cl = COC1CN(OC(C)=O)CCO1 + ClCl | reverse of the chlorination of a saturated carbon | 123.0 |
| COC1CN(OC(=O)CCl)CCO1 + Cl = COC1CN(OC(C)=O)CCO1 + ClCl | reverse of the chlorination of a saturated carbon | 93.5 |